Calculated isomers (gas phase, 298.15 K):

C12H13N5O2S (±1.3 kJ/mol):

| isomer | enthalpy above the lowest of these (kJ/mol) |
| --- | --- |
| N#Cc1nnc(/C=C(\NO)[C@]23C[C@]2(C=O)CCCN3)s1 | 169 |
| N#Cc1nnc(/C=C(/NO)[C@]23C[C@@]2(C=O)CCCN3)s1 | 9 |
| N#Cc1nnc(/C=C(\NO)[C@]23C[C@@]2(C=O)CCCN3)s1 | 0 |

C17H29N2OPSi (±1.3 kJ/mol):

| isomer | enthalpy above the lowest of these (kJ/mol) |
| --- | --- |
| C#C[C@H]1[C@H]([Si](C)(C)C)[C@@H](Nc2cnoc2)CCC[C@@H]1P(C)C | 11 |
| C#C[C@H]1[C@H]([Si](C)(C)C)[C@H](Nc2cnoc2)CCC[C@@H]1P(C)C | 12 |
| C#C[C@H]1[C@H]([Si](C)(C)C)[C@@H](Nc2cnoc2)CCC[C@H]1P(C)C | 0 |
| C#C[C@H]1[C@H]([Si](C)(C)C)[C@H](Nc2cnoc2)CCC[C@H]1P(C)C | 7 |

C13H12F2O (±1.1 kJ/mol):

| isomer | enthalpy above the lowest of these (kJ/mol) |
| --- | --- |
| FC(F)/C=C/C=C/C=C/Oc1ccccc1 | 2 |
| FC(F)/C=C/C=C\C=C\Oc1ccccc1 | 7 |
| FC(F)/C=C/C=C/C=C\Oc1ccccc1 | 0 |
| FC(F)/C=C/C=C\C=C/Oc1ccccc1 | 7 |

C5H10N2O4 (±0.9 kJ/mol):

| isomer | enthalpy above the lowest of these (kJ/mol) |
| --- | --- |
| CO/C(C[N+](=O)[O-])=N\CCO | 14 |
| CO/C(C[N+](=O)[O-])=N/CCO | 0 |

C14H10N4 (±1.2 kJ/mol):

| isomer | enthalpy above the lowest of these (kJ/mol) |
| --- | --- |
| C(=N\c1nccnn1)/c1cccc2ccccc12 | 0 |
| C(=N/c1nccnn1)/c1cccc2ccccc12 | 18 |

C16H20OS (±3 kJ/mol):

| isomer | enthalpy above the lowest of these (kJ/mol) |
| --- | --- |
| C=Cc1ccccc1S[C@H]1CO[C@@H]2CCCC[C@@H]21 | 0 |
| C=C[C@H](S/C=C/c1ccc(OC)cc1)C1CCC1 | 160 |